## Bond dissociation enthalpies, computed (isolated molecules, 298.15 K, ±0.6 kcal/mol)

### CC(=O)Nc1cc(S(C)(=O)=O)ccn1

{"bond": "C-S", "radicals_formed": "CC(=O)Nc1cc([S](=O)=O)ccn1 + methyl radical, [CH3]", "bond_dissociation_enthalpy_kcal_per_mol": 72.3}
{"bond": "C-S", "radicals_formed": "CC(=O)Nc1c[c]ccn1 + C[S](=O)=O", "bond_dissociation_enthalpy_kcal_per_mol": 80.3}
{"bond": "C-N", "radicals_formed": "acetyl radical, C[C]=O + CS(=O)(=O)c1ccnc([NH])c1", "bond_dissociation_enthalpy_kcal_per_mol": 88.3}
{"bond": "C-C", "radicals_formed": "methyl radical, [CH3] + CS(=O)(=O)c1ccnc(N[C]=O)c1", "bond_dissociation_enthalpy_kcal_per_mol": 89.5}
{"bond": "C-H", "radicals_formed": "[CH2]C(=O)Nc1cc(S(C)(=O)=O)ccn1 + hydrogen atom, [H]", "bond_dissociation_enthalpy_kcal_per_mol": 98.0}
{"bond": "C-H", "radicals_formed": "[CH2]S(=O)(=O)c1ccnc(NC(C)=O)c1 + hydrogen atom, [H]", "bond_dissociation_enthalpy_kcal_per_mol": 104.6}
{"bond": "N-H", "radicals_formed": "CC(=O)[N]c1cc(S(C)(=O)=O)ccn1 + hydrogen atom, [H]", "bond_dissociation_enthalpy_kcal_per_mol": 105.3}
{"bond": "C-H", "radicals_formed": "CC(=O)Nc1cc(S(C)(=O)=O)c[c]n1 + hydrogen atom, [H]", "bond_dissociation_enthalpy_kcal_per_mol": 108.4}
{"bond": "C-N", "radicals_formed": "CC([NH])=O + CS(=O)(=O)c1c[c]ncc1", "bond_dissociation_enthalpy_kcal_per_mol": 111.4}
{"bond": "C-H", "radicals_formed": "CC(=O)Nc1[c]c(S(C)(=O)=O)ccn1 + hydrogen atom, [H]", "bond_dissociation_enthalpy_kcal_per_mol": 114.2}
{"bond": "C-H", "radicals_formed": "CC(=O)Nc1cc(S(C)(=O)=O)[c]cn1 + hydrogen atom, [H]", "bond_dissociation_enthalpy_kcal_per_mol": 116.5}

### CC(=O)Nc1nc(N(C)C)co1

{"bond": "C-N", "radicals_formed": "C[N]c1coc(NC(C)=O)n1 + methyl radical, [CH3]", "bond_dissociation_enthalpy_kcal_per_mol": 67.8}
{"bond": "C-N", "radicals_formed": "acetyl radical, C[C]=O + CN(C)c1coc([NH])n1", "bond_dissociation_enthalpy_kcal_per_mol": 73.2}
{"bond": "N-H", "radicals_formed": "CC(=O)[N]c1nc(N(C)C)co1 + hydrogen atom, [H]", "bond_dissociation_enthalpy_kcal_per_mol": 87.9}
{"bond": "C-C", "radicals_formed": "methyl radical, [CH3] + CN(C)c1coc(N[C]=O)n1", "bond_dissociation_enthalpy_kcal_per_mol": 90.3}
{"bond": "C-H", "radicals_formed": "[CH2]N(C)c1coc(NC(C)=O)n1 + hydrogen atom, [H]", "bond_dissociation_enthalpy_kcal_per_mol": 92.4}
{"bond": "C-H", "radicals_formed": "[CH2]C(=O)Nc1nc(N(C)C)co1 + hydrogen atom, [H]", "bond_dissociation_enthalpy_kcal_per_mol": 98.0}
{"bond": "C-N", "radicals_formed": "CC(=O)Nc1n[c]co1 + C[N]C", "bond_dissociation_enthalpy_kcal_per_mol": 104.3}
{"bond": "C-H", "radicals_formed": "CC(=O)Nc1nc(N(C)C)[c]o1 + hydrogen atom, [H]", "bond_dissociation_enthalpy_kcal_per_mol": 110.0}
{"bond": "C-N", "radicals_formed": "CC([NH])=O + CN(C)c1co[c]n1", "bond_dissociation_enthalpy_kcal_per_mol": 118.1}

### COS(=O)(=O)c1cccc(CCl)c1

{"bond": "C-Cl", "radicals_formed": "[CH2]c1cccc(S(=O)(=O)OC)c1 + chlorine atom, [Cl]", "bond_dissociation_enthalpy_kcal_per_mol": 71.5}
{"bond": "O-S", "radicals_formed": "methoxy radical, C[O] + O=[S](=O)c1cccc(CCl)c1", "bond_dissociation_enthalpy_kcal_per_mol": 80.8}
{"bond": "C-H", "radicals_formed": "COS(=O)(=O)c1cccc([CH]Cl)c1 + hydrogen atom, [H]", "bond_dissociation_enthalpy_kcal_per_mol": 86.8}
{"bond": "C-O", "radicals_formed": "methyl radical, [CH3] + [O]S(=O)(=O)c1cccc(CCl)c1", "bond_dissociation_enthalpy_kcal_per_mol": 87.4}
{"bond": "C-S", "radicals_formed": "CO[S](=O)=O + ClCc1c[c]ccc1", "bond_dissociation_enthalpy_kcal_per_mol": 88.8}
{"bond": "C-H", "radicals_formed": "[CH2]OS(=O)(=O)c1cccc(CCl)c1 + hydrogen atom, [H]", "bond_dissociation_enthalpy_kcal_per_mol": 100.8}
{"bond": "C-C", "radicals_formed": "COS(=O)(=O)c1c[c]ccc1 + [CH2]Cl", "bond_dissociation_enthalpy_kcal_per_mol": 101.2}
{"bond": "C-H", "radicals_formed": "COS(=O)(=O)c1cc[c]c(CCl)c1 + hydrogen atom, [H]", "bond_dissociation_enthalpy_kcal_per_mol": 113.5}
{"bond": "C-H", "radicals_formed": "COS(=O)(=O)c1c[c]cc(CCl)c1 + hydrogen atom, [H]", "bond_dissociation_enthalpy_kcal_per_mol": 113.5}
{"bond": "C-H", "radicals_formed": "COS(=O)(=O)c1[c]c(CCl)ccc1 + hydrogen atom, [H]", "bond_dissociation_enthalpy_kcal_per_mol": 115.1}
{"bond": "C-H", "radicals_formed": "COS(=O)(=O)c1[c]ccc(CCl)c1 + hydrogen atom, [H]", "bond_dissociation_enthalpy_kcal_per_mol": 115.3}

### C=Cc1ccc2nc(Cc3ccccc3)[nH]c2c1

{"bond": "C-H", "radicals_formed": "C=Cc1ccc2nc([CH]c3ccccc3)[nH]c2c1 + hydrogen atom, [H]", "bond_dissociation_enthalpy_kcal_per_mol": 82.6}
{"bond": "C-C", "radicals_formed": "[CH2]c1nc2ccc(C=C)cc2[nH]1 + phenyl radical, [c]1ccccc1", "bond_dissociation_enthalpy_kcal_per_mol": 91.5}
{"bond": "N-H", "radicals_formed": "C=Cc1ccc2c(c1)[N]C(Cc1ccccc1)=N2 + hydrogen atom, [H]", "bond_dissociation_enthalpy_kcal_per_mol": 96.3}
{"bond": "C-C", "radicals_formed": "C=Cc1ccc2n[c][nH]c2c1 + benzyl radical, [CH2]c1ccccc1", "bond_dissociation_enthalpy_kcal_per_mol": 98.0}
{"bond": "C-H", "radicals_formed": "C=[C]c1ccc2nc(Cc3ccccc3)[nH]c2c1 + hydrogen atom, [H]", "bond_dissociation_enthalpy_kcal_per_mol": 103.2}
{"bond": "C-H", "radicals_formed": "[CH]=Cc1ccc2nc(Cc3ccccc3)[nH]c2c1 + hydrogen atom, [H]", "bond_dissociation_enthalpy_kcal_per_mol": 110.9}
{"bond": "C-H", "radicals_formed": "C=Cc1[c]cc2nc(Cc3ccccc3)[nH]c2c1 + hydrogen atom, [H]", "bond_dissociation_enthalpy_kcal_per_mol": 112.4}
{"bond": "C-H", "radicals_formed": "C=Cc1ccc2nc(Cc3c[c]ccc3)[nH]c2c1 + hydrogen atom, [H]", "bond_dissociation_enthalpy_kcal_per_mol": 112.7}
{"bond": "C-H", "radicals_formed": "C=Cc1ccc2nc(Cc3[c]cccc3)[nH]c2c1 + hydrogen atom, [H]", "bond_dissociation_enthalpy_kcal_per_mol": 112.7}
{"bond": "C-H", "radicals_formed": "C=Cc1ccc2nc(Cc3cc[c]cc3)[nH]c2c1 + hydrogen atom, [H]", "bond_dissociation_enthalpy_kcal_per_mol": 113.0}
{"bond": "C-H", "radicals_formed": "C=Cc1[c]c2[nH]c(Cc3ccccc3)nc2cc1 + hydrogen atom, [H]", "bond_dissociation_enthalpy_kcal_per_mol": 113.2}
{"bond": "C-H", "radicals_formed": "C=Cc1c[c]c2nc(Cc3ccccc3)[nH]c2c1 + hydrogen atom, [H]", "bond_dissociation_enthalpy_kcal_per_mol": 114.3}
{"bond": "C-C", "radicals_formed": "vinyl radical, [CH]=C + [c]1ccc2nc(Cc3ccccc3)[nH]c2c1", "bond_dissociation_enthalpy_kcal_per_mol": 116.3}

### CN(C)COC(=O)CC(=O)O

{"bond": "C-N", "radicals_formed": "methyl radical, [CH3] + C[N]COC(=O)CC(=O)O", "bond_dissociation_enthalpy_kcal_per_mol": 83.1}
{"bond": "C-N", "radicals_formed": "C[N]C + [CH2]OC(=O)CC(=O)O", "bond_dissociation_enthalpy_kcal_per_mol": 85.4}
{"bond": "C-C", "radicals_formed": "CN(C)CO[C]=O + [CH2]C(=O)O", "bond_dissociation_enthalpy_kcal_per_mol": 86.1}
{"bond": "C-C", "radicals_formed": "[CH2]C(=O)OCN(C)C + O=[C]O", "bond_dissociation_enthalpy_kcal_per_mol": 87.5}
{"bond": "C-O", "radicals_formed": "[CH2]N(C)C + [O]C(=O)CC(=O)O", "bond_dissociation_enthalpy_kcal_per_mol": 88.4}
{"bond": "C-H", "radicals_formed": "[CH2]N(C)COC(=O)CC(=O)O + hydrogen atom, [H]", "bond_dissociation_enthalpy_kcal_per_mol": 95.6}
{"bond": "C-H", "radicals_formed": "CN(C)COC(=O)[CH]C(=O)O + hydrogen atom, [H]", "bond_dissociation_enthalpy_kcal_per_mol": 95.9}
{"bond": "C-H", "radicals_formed": "CN(C)[CH]OC(=O)CC(=O)O + hydrogen atom, [H]", "bond_dissociation_enthalpy_kcal_per_mol": 96.6}
{"bond": "C-O", "radicals_formed": "CN(C)C[O] + O=[C]CC(=O)O", "bond_dissociation_enthalpy_kcal_per_mol": 101.4}
{"bond": "C-O", "radicals_formed": "CN(C)COC(=O)C[C]=O + hydroxyl radical, [OH]", "bond_dissociation_enthalpy_kcal_per_mol": 109.3}
{"bond": "O-H", "radicals_formed": "CN(C)COC(=O)CC([O])=O + hydrogen atom, [H]", "bond_dissociation_enthalpy_kcal_per_mol": 111.1}

### CC#CCC(=C=O)CO

{"bond": "C-C", "radicals_formed": "[CH2]C#CC + O=C=[C]CO", "bond_dissociation_enthalpy_kcal_per_mol": 78.4}
{"bond": "C-H", "radicals_formed": "CC#C[CH]C(=C=O)CO + hydrogen atom, [H]", "bond_dissociation_enthalpy_kcal_per_mol": 79.2}
{"bond": "C-O", "radicals_formed": "[CH2]C(=C=O)CC#CC + hydroxyl radical, [OH]", "bond_dissociation_enthalpy_kcal_per_mol": 84.6}
{"bond": "C-H", "radicals_formed": "CC#CCC(=C=O)[CH]O + hydrogen atom, [H]", "bond_dissociation_enthalpy_kcal_per_mol": 88.5}
{"bond": "C-C", "radicals_formed": "CC#CC[C]=C=O + [CH2]O", "bond_dissociation_enthalpy_kcal_per_mol": 89.5}
{"bond": "C-H", "radicals_formed": "[CH2]C#CCC(=C=O)CO + hydrogen atom, [H]", "bond_dissociation_enthalpy_kcal_per_mol": 91.3}
{"bond": "O-H", "radicals_formed": "CC#CCC(=C=O)C[O] + hydrogen atom, [H]", "bond_dissociation_enthalpy_kcal_per_mol": 106.1}
{"bond": "C-C", "radicals_formed": "[C]#CC + [CH2]C(=C=O)CO", "bond_dissociation_enthalpy_kcal_per_mol": 113.2}
{"bond": "C-C", "radicals_formed": "methyl radical, [CH3] + [C]#CCC(=C=O)CO", "bond_dissociation_enthalpy_kcal_per_mol": 125.9}

### CC(=O)C(C=O)Cc1ccc(N)cc1

{"bond": "C-C", "radicals_formed": "CC(=O)[CH]C=O + [CH2]c1ccc(N)cc1", "bond_dissociation_enthalpy_kcal_per_mol": 67.2}
{"bond": "C-C", "radicals_formed": "acetyl radical, C[C]=O + Nc1ccc(C[CH]C=O)cc1", "bond_dissociation_enthalpy_kcal_per_mol": 72.8}
{"bond": "C-C", "radicals_formed": "CC(=O)[CH]Cc1ccc(N)cc1 + formyl radical, [CH]=O", "bond_dissociation_enthalpy_kcal_per_mol": 74.0}
{"bond": "C-H", "radicals_formed": "CC(=O)[C](C=O)Cc1ccc(N)cc1 + hydrogen atom, [H]", "bond_dissociation_enthalpy_kcal_per_mol": 85.6}
{"bond": "C-C", "radicals_formed": "methyl radical, [CH3] + Nc1ccc(CC([C]=O)C=O)cc1", "bond_dissociation_enthalpy_kcal_per_mol": 86.1}
{"bond": "C-H", "radicals_formed": "CC(=O)C([CH]c1ccc(N)cc1)C=O + hydrogen atom, [H]", "bond_dissociation_enthalpy_kcal_per_mol": 87.3}
{"bond": "C-H", "radicals_formed": "CC(=O)C([C]=O)Cc1ccc(N)cc1 + hydrogen atom, [H]", "bond_dissociation_enthalpy_kcal_per_mol": 90.3}
{"bond": "N-H", "radicals_formed": "CC(=O)C(C=O)Cc1ccc([NH])cc1 + hydrogen atom, [H]", "bond_dissociation_enthalpy_kcal_per_mol": 91.0}
{"bond": "C-H", "radicals_formed": "[CH2]C(=O)C(C=O)Cc1ccc(N)cc1 + hydrogen atom, [H]", "bond_dissociation_enthalpy_kcal_per_mol": 96.4}
{"bond": "C-N", "radicals_formed": "CC(=O)C(C=O)Cc1cc[c]cc1 + amino radical, [NH2]", "bond_dissociation_enthalpy_kcal_per_mol": 104.5}
{"bond": "C-C", "radicals_formed": "[CH2]C(C=O)C(C)=O + Nc1cc[c]cc1", "bond_dissociation_enthalpy_kcal_per_mol": 105.4}
{"bond": "C-H", "radicals_formed": "CC(=O)C(C=O)Cc1[c]cc(N)cc1 + hydrogen atom, [H]", "bond_dissociation_enthalpy_kcal_per_mol": 112.5}
{"bond": "C-H", "radicals_formed": "CC(=O)C(C=O)Cc1c[c]c(N)cc1 + hydrogen atom, [H]", "bond_dissociation_enthalpy_kcal_per_mol": 113.2}